# Calculated heats of reaction (gas phase, 298.15 K, ±0.7 kcal/mol)

reaction	ΔH (kcal/mol)	Gibbs energy of reaction (kcal/mol)	log10 K
C#Cc1cccc(NCCl)c1 + ClCl ⇌ C#Cc1cccc(NC(Cl)Cl)c1 + Cl	-25.4	-24.9	18.2